Effects of one substituent (calculated, gas phase, 298.15 K, ±0.03 eV)

Bond dissociation enthalpy:

| substituent | molecule | product | bond dissociation enthalpy (eV) |
| --- | --- | --- | --- |
| 2-oxopropyl | CC(=O)CCC(=O)OC(C)CCC(C)=O | [CH2]CC(C)=O + CC(=O)CCC(C)O[C]=O | 4.090 |
| H | CC(=O)CCC(=O)OC(C)C | [CH2]CC(C)=O + CC(C)O[C]=O | 4.101 |
| benzyl | CC(=O)CCC(=O)OC(C)CCc1ccccc1 | [CH2]CC(C)=O + CC(CCc1ccccc1)O[C]=O | 4.107 |
| tert-butyl | CC(=O)CCC(=O)OC(C)CC(C)(C)C | [CH2]CC(C)=O + CC(CC(C)(C)C)O[C]=O | 4.110 |
| fluoro | CC(=O)CCC(=O)OC(C)CF | [CH2]CC(C)=O + CC(CF)O[C]=O | 4.135 |
| 2-thienyl | CC(=O)CCC(=O)OC(C)Cc1cccs1 | [CH2]CC(C)=O + CC(Cc1cccs1)O[C]=O | 4.149 |
| hydroxymethyl | CC(=O)CCC(=O)OC(C)CCO | [CH2]CC(C)=O + CC(CCO)O[C]=O | 4.150 |

| substituent | molecule | product | bond dissociation enthalpy (eV) |
| --- | --- | --- | --- |
| bromo | O=C(NCC(F)(F)F)OCBr | O=[C]NCC(F)(F)F + [O]CBr | 4.128 |
| fluoro | O=C(NCC(F)(F)F)OCF | O=[C]NCC(F)(F)F + [O]CF | 4.152 |
| chloro | O=C(NCC(F)(F)F)OCCl | O=[C]NCC(F)(F)F + [O]CCl | 4.211 |
| acetoxy | CC(=O)OCOC(=O)NCC(F)(F)F | CC(=O)OC[O] + O=[C]NCC(F)(F)F | 4.232 |
| methylthio | CSCOC(=O)NCC(F)(F)F | CSC[O] + O=[C]NCC(F)(F)F | 4.250 |
| methoxy | COCOC(=O)NCC(F)(F)F | COC[O] + O=[C]NCC(F)(F)F | 4.256 |
| carbamoyl | NC(=O)COC(=O)NCC(F)(F)F | NC(=O)C[O] + O=[C]NCC(F)(F)F | 4.277 |
| nitro | O=C(NCC(F)(F)F)OC[N+](=O)[O-] | O=[C]NCC(F)(F)F + [O]C[N+](=O)[O-] | 4.333 |
| acetyl | CC(=O)COC(=O)NCC(F)(F)F | CC(=O)C[O] + O=[C]NCC(F)(F)F | 4.334 |
| amino | NCOC(=O)NCC(F)(F)F | NC[O] + O=[C]NCC(F)(F)F | 4.336 |
| tert-butyl | CC(C)(C)COC(=O)NCC(F)(F)F | CC(C)(C)C[O] + O=[C]NCC(F)(F)F | 4.345 |
| mercapto | O=C(NCC(F)(F)F)OCS | O=[C]NCC(F)(F)F + [O]CS | 4.346 |
| hydroxy | O=C(NCC(F)(F)F)OCO | O=[C]NCC(F)(F)F + [O]CO | 4.350 |
| trifluoromethyl | O=C(NCC(F)(F)F)OCC(F)(F)F | O=[C]NCC(F)(F)F + [O]CC(F)(F)F | 4.352 |
| ethynyl | C#CCOC(=O)NCC(F)(F)F | C#CC[O] + O=[C]NCC(F)(F)F | 4.355 |
| aminomethyl | NCCOC(=O)NCC(F)(F)F | NCC[O] + O=[C]NCC(F)(F)F | 4.359 |
| formyl | O=CCOC(=O)NCC(F)(F)F | [O]CC=O + O=[C]NCC(F)(F)F | 4.363 |
| cyano | N#CCOC(=O)NCC(F)(F)F | N#CC[O] + O=[C]NCC(F)(F)F | 4.365 |
| isopropyl | CC(C)COC(=O)NCC(F)(F)F | CC(C)C[O] + O=[C]NCC(F)(F)F | 4.367 |
| ethyl | CCCOC(=O)NCC(F)(F)F | CCC[O] + O=[C]NCC(F)(F)F | 4.370 |
| H | COC(=O)NCC(F)(F)F | C[O] + O=[C]NCC(F)(F)F | 4.371 |
| cyclopropyl | O=C(NCC(F)(F)F)OCC1CC1 | O=[C]NCC(F)(F)F + [O]CC1CC1 | 4.371 |
| phenyl | O=C(NCC(F)(F)F)OCc1ccccc1 | O=[C]NCC(F)(F)F + [O]Cc1ccccc1 | 4.372 |
| methylsulfonyl | CS(=O)(=O)COC(=O)NCC(F)(F)F | CS(=O)(=O)C[O] + O=[C]NCC(F)(F)F | 4.373 |
| vinyl | C=CCOC(=O)NCC(F)(F)F | C=CC[O] + O=[C]NCC(F)(F)F | 4.374 |
| methyl | CCOC(=O)NCC(F)(F)F | CC[O] + O=[C]NCC(F)(F)F | 4.376 |
| hydroxymethyl | O=C(NCC(F)(F)F)OCCO | O=[C]NCC(F)(F)F + [O]CCO | 4.377 |
| dimethylamino | CN(C)COC(=O)NCC(F)(F)F | CN(C)C[O] + O=[C]NCC(F)(F)F | 4.378 |
| benzyl | O=C(NCC(F)(F)F)OCCc1ccccc1 | O=[C]NCC(F)(F)F + [O]CCc1ccccc1 | 4.403 |
| carboxy | O=C(O)COC(=O)NCC(F)(F)F | [O]CC(=O)O + O=[C]NCC(F)(F)F | 4.411 |
| acetamido | CC(=O)NCOC(=O)NCC(F)(F)F | CC(=O)NC[O] + O=[C]NCC(F)(F)F | 4.436 |
| methoxycarbonyl | COC(=O)COC(=O)NCC(F)(F)F | COC(=O)C[O] + O=[C]NCC(F)(F)F | 4.447 |

Proton affinity:

| substituent | molecule | product | proton affinity (eV) |
| --- | --- | --- | --- |
| cyano | CSc1cnc(C#N)cn1 | CSc1c[nH+]c(C#N)cn1 | 8.779 |
| nitro | CSc1cnc([N+](=O)[O-])cn1 | CSc1c[nH+]c([N+](=O)[O-])cn1 | 8.803 |
| fluoro | CSc1cnc(F)cn1 | CSc1c[nH+]c(F)cn1 | 8.824 |
| trifluoromethyl | CSc1cnc(C(F)(F)F)cn1 | CSc1c[nH+]c(C(F)(F)F)cn1 | 8.903 |
| chloro | CSc1cnc(Cl)cn1 | CSc1c[nH+]c(Cl)cn1 | 9.043 |
| methylsulfonyl | CSc1cnc(S(C)(=O)=O)cn1 | CSc1c[nH+]c(S(C)(=O)=O)cn1 | 9.085 |
| bromo | CSc1cnc(Br)cn1 | CSc1c[nH+]c(Br)cn1 | 9.089 |
| hydroxy | CSc1cnc(O)cn1 | CSc1c[nH+]c(O)cn1 | 9.114 |
| formyl | CSc1cnc(C=O)cn1 | CSc1c[nH+]c(C=O)cn1 | 9.200 |
| mercapto | CSc1cnc(S)cn1 | CSc1c[nH+]c(S)cn1 | 9.219 |
| carboxy | CSc1cnc(C(=O)O)cn1 | CSc1c[nH+]c(C(=O)O)cn1 | 9.250 |
| carbamoyl | CSc1cnc(C(N)=O)cn1 | CSc1c[nH+]c(C(N)=O)cn1 | 9.295 |
| H | CSc1cnccn1 | CSc1c[nH+]ccn1 | 9.308 |
| methoxy | COc1cnc(SC)cn1 | COc1cnc(SC)c[nH+]1 | 9.310 |
| ethynyl | C#Cc1cnc(SC)cn1 | C#Cc1cnc(SC)c[nH+]1 | 9.343 |
| methylthio | CSc1cnc(SC)cn1 | CSc1c[nH+]c(SC)cn1 | 9.377 |
| acetyl | CSc1cnc(C(C)=O)cn1 | CSc1c[nH+]c(C(C)=O)cn1 | 9.378 |
| acetoxy | CSc1cnc(OC(C)=O)cn1 | CSc1c[nH+]c(OC(C)=O)cn1 | 9.414 |
| vinyl | C=Cc1cnc(SC)cn1 | C=Cc1cnc(SC)c[nH+]1 | 9.419 |
| amino | CSc1cnc(N)cn1 | CSc1c[nH+]c(N)cn1 | 9.432 |
| methyl | CSc1cnc(C)cn1 | CSc1c[nH+]c(C)cn1 | 9.461 |
| methoxycarbonyl | COC(=O)c1cnc(SC)cn1 | COC(=O)c1cnc(SC)c[nH+]1 | 9.489 |
| cyclopropyl | CSc1cnc(C2CC2)cn1 | CSc1c[nH+]c(C2CC2)cn1 | 9.497 |
| ethyl | CCc1cnc(SC)cn1 | CCc1cnc(SC)c[nH+]1 | 9.502 |
| isopropyl | CSc1cnc(C(C)C)cn1 | CSc1c[nH+]c(C(C)C)cn1 | 9.546 |
| phenyl | CSc1cnc(-c2ccccc2)cn1 | CSc1c[nH+]c(-c2ccccc2)cn1 | 9.573 |
| hydroxymethyl | CSc1cnc(CO)cn1 | CSc1c[nH+]c(CO)cn1 | 9.579 |
| tert-butyl | CSc1cnc(C(C)(C)C)cn1 | CSc1c[nH+]c(C(C)(C)C)cn1 | 9.599 |
| acetamido | CSc1cnc(NC(C)=O)cn1 | CSc1c[nH+]c(NC(C)=O)cn1 | 9.630 |
| dimethylamino | CSc1cnc(N(C)C)cn1 | CSc1c[nH+]c(N(C)C)cn1 | 9.703 |
| benzyl | CSc1cnc(Cc2ccccc2)cn1 | CSc1c[nH+]c(Cc2ccccc2)cn1 | 9.718 |
| aminomethyl | CSc1cnc(CN)cn1 | CSc1c[nH+]c(CN)cn1 | 9.802 |